## Conformers, calculated (isolated molecules, atoms numbered as in the SMILES, hydrogens last, ±0.1 kcal/mol)

### c1ccc(Cc2cncnn2)cc1

conformer: shape, energy above the lowest (kcal/mol)
1: C3-C4-C5-C6 117°; C4-C5-C6-C7 -78°, 0.00
2: C3-C4-C5-C6 69°; C4-C5-C6-C7 71°, 0.02
3: C3-C4-C5-C6 73°; C4-C5-C6-C7 26°, 0.31

### c1ccc(Cc2ncccc2Oc2ccccc2)cc1

1: C3-C4-C5-C6 -118°; C4-C5-C6-N7 -106°; C10-C11-O12-C13 73°; C11-O12-C13-C14 16°, 0.00
2: C3-C4-C5-C6 -117°; C4-C5-C6-N7 -107°; C10-C11-O12-C13 64°; C11-O12-C13-C14 -155°, 0.10
3: C3-C4-C5-C6 61°; C4-C5-C6-N7 -108°; C10-C11-O12-C13 59°; C11-O12-C13-C14 37°, 0.18
4: C3-C4-C5-C6 -48°; C4-C5-C6-N7 115°; C10-C11-O12-C13 110°; C11-O12-C13-C14 165°, 1.37

### c1ccc(Cc2nnc[nH]2)cc1

1: C3-C4-C5-C6 114°; C4-C5-C6-N7 136°, 0.00
2: C3-C4-C5-C6 59°; C4-C5-C6-N7 -133°, 0.02

### c1ccc(Cc2nncc3c2CCC3)nc1

1: C3-C4-C5-C6 -75°; C4-C5-C6-N7 95°, 0.00
2: C3-C4-C5-C6 79°; C4-C5-C6-N7 -92°, 0.02
3: C3-C4-C5-C6 -67°; C4-C5-C6-N7 98°, 0.04
4: C3-C4-C5-C6 -84°; C4-C5-C6-N7 95°, 0.25

### c1ccc(Cc2nnnc3c2SCO3)cc1

1: C3-C4-C5-C6 58°; C4-C5-C6-N7 -129°, 0.00
2: C3-C4-C5-C6 62°; C4-C5-C6-N7 -114°, 0.03

### c1ccc(/N=N/[C@@H]2[C@@H]3CCCC[C@@H]3C[C@@H]3OCC[C@H]23)cc1

1: C3-C4-N5-N6 179°; N5-N6-C7-C8 -112°; N6 on C7 equatorial; C9 on C8 axial; C12 on C13 equatorial; O16 on C15 equatorial; C18 on C19 axial; C7 on C8 equatorial; C14 on C13 axial, 0.00
2: C3-C4-N5-N6 -4°; N5-N6-C7-C8 -116°; N6 on C7 equatorial; C9 on C8 axial; C12 on C13 equatorial; O16 on C15 equatorial; C18 on C19 axial; C7 on C8 equatorial; C14 on C13 axial, 0.00
3: C3-C4-N5-N6 176°; N5-N6-C7-C8 150°; N6 on C7 equatorial; C9 on C8 axial; C12 on C13 equatorial; O16 on C15 equatorial; C18 on C19 axial; C7 on C8 equatorial; C14 on C13 axial, 1.24